**Computed isomers (isolated molecules, 298.15 K)**

C12H12N2O4 (±1.2 kJ/mol):

isomer: ΔH relative to the lowest isomer listed (kJ/mol)
C=C[C@@H](O/C=C/C(N)=O)c1ccc([N+](=O)[O-])cc1: 0.0
C=C[C@@H](O/C=C\C(N)=O)c1ccc([N+](=O)[O-])cc1: 4.8

C18H31NO4S (±4 kJ/mol):

O=C[C@@]1(NS(=O)(=O)C2CCCCCC2)COCC[C@@H]2CCCC[C@H]21: 6.4
C=C[C@@H](O)[C@H]1C[C@@H](SCOCC)[C@@H](C(=O)C2(N)CCC2)[C@H](CC)O1: 150.4
CS(=O)(=O)[C@@H]1CC[C@@H](OC(=O)C2CCC2)[C@@H]2CCCC[C@H](N)[C@H]2C1: 0.0

C8H11N2OP (±0.9 kJ/mol):

CP(C)c1cc(/C=N/O)ccn1: 0.0
CP(C)c1cc(/C=N\O)ccn1: 9.5